Conformers of C=C[C@@H](N/C=C\[C@H]1CO1)C(C)(C)C (calculated, isolated molecules, atoms numbered as in the SMILES, hydrogens last, from a machine-learned potential, ±0.4 kJ/mol)

conformer,shape,relative energy (kJ/mol)
1,C1-C2-C3-N4 116°; C2-C3-N4-C5 -72°; C3-N4-C5-C6 152°; C5-C6-C7-C8 -72°; C2-C3-C10-C11 173°; hydrogen bond N4-H···O9 2.03 Å,0.00
2,C1-C2-C3-N4 -5°; C2-C3-N4-C5 -75°; C3-N4-C5-C6 151°; C5-C6-C7-C8 156°; C2-C3-C10-C11 52°,6.54
3,C1-C2-C3-N4 -5°; C2-C3-N4-C5 -74°; C3-N4-C5-C6 156°; C5-C6-C7-C8 -178°; C2-C3-C10-C11 -68°,6.64